Bond dissociation enthalpy by substituent, computed (gas phase, 298.15 K, ±0.5 kcal/mol)

substituent: molecule | product | bond dissociation enthalpy (kcal/mol)
isopropyl: CC(C)C(C)CC[N+](=O)[O-] | CC(C)C(C)C[CH][N+](=O)[O-] + [H] | 96.0
benzyl: CC(CC[N+](=O)[O-])Cc1ccccc1 | CC(C[CH][N+](=O)[O-])Cc1ccccc1 + [H] | 96.3
dimethylphosphoryl: CC(CC[N+](=O)[O-])P(C)(C)=O | CC(C[CH][N+](=O)[O-])P(C)(C)=O + [H] | 96.4
ethyl: CCC(C)CC[N+](=O)[O-] | CCC(C)C[CH][N+](=O)[O-] + [H] | 96.4
methyl: CC(C)CC[N+](=O)[O-] | CC(C)C[CH][N+](=O)[O-] + [H] | 96.5
methoxycarbonyl: COC(=O)C(C)CC[N+](=O)[O-] | COC(=O)C(C)C[CH][N+](=O)[O-] + [H] | 96.5
methylthio: CSC(C)CC[N+](=O)[O-] | CSC(C)C[CH][N+](=O)[O-] + [H] | 96.6
dimethoxyphosphoryloxy: COP(=O)(OC)OC(C)CC[N+](=O)[O-] | COP(=O)(OC)OC(C)C[CH][N+](=O)[O-] + [H] | 96.9
chloro: CC(Cl)CC[N+](=O)[O-] | CC(Cl)C[CH][N+](=O)[O-] + [H] | 97.1
mercapto: CC(S)CC[N+](=O)[O-] | CC(S)C[CH][N+](=O)[O-] + [H] | 97.4
sulfooxy: CC(CC[N+](=O)[O-])OS(=O)(=O)O | CC(C[CH][N+](=O)[O-])OS(=O)(=O)O + [H] | 98.2
carboxy: CC(CC[N+](=O)[O-])C(=O)O | CC(C[CH][N+](=O)[O-])C(=O)O + [H] | 98.3